Heats of reaction (calculated, isolated molecules, 298.15 K, from a machine-learned potential, ±3 kJ/mol):

| reaction | reaction enthalpy (kJ/mol) | Gibbs energy of reaction (kJ/mol) | log10 K |
| --- | --- | --- | --- |
| CC(F)CCC(F)(F)F + C (methane) → CCCC(F)(F)F + CCF | 29.1 | 19.7 | -3.5 |
| CC(F)CCC(F)(F)F + ClCl (chlorine) → FC(CCl)CCC(F)(F)F + Cl (hydrogen chloride) | -109.4 | -106.7 | 18.7 |
| CC(F)CCC(F)(F)F + C (methane) → CCCC(C)F + FC(F)F (fluoroform) | 42.7 | 35.2 | -6.2 |
| CC(F)CCC(F)(F)F + ClCl (chlorine) → CC(F)CC(Cl)C(F)(F)F + Cl (hydrogen chloride) | -106.5 | -102.8 | 18.0 |
| COCOC(=O)OCOC + O (water) → COCO + COCOC(=O)O | 2.7 | -2.8 | 0.5 |
| COCOC(=O)OCOC + ClCl (chlorine) → COCOC(=O)OC(Cl)OC + Cl (hydrogen chloride) | -129.3 | -126.3 | 22.1 |
| COCOC(=O)OCOC + ClCl (chlorine) → COCOC(=O)OCOCCl + Cl (hydrogen chloride) | -128.2 | -123.6 | 21.7 |
| CC(C)c1cnc(N(C)C)cn1 + O[N+](=O)[O-] (nitric acid) → CC(C)c1cnc(N(C)C)c([N+](=O)[O-])n1 + O (water) | -104.2 | -97.0 | 17.0 |
| CC(C)c1cnc(N(C)C)cn1 + O[N+](=O)[O-] (nitric acid) → CC(C)c1ncc(N(C)C)nc1[N+](=O)[O-] + O (water) | -114.2 | -109.7 | 19.2 |
| CC(C)c1cnc(N(C)C)cn1 + ClCl (chlorine) → CC(C)c1ncc(N(C)C)nc1Cl + Cl (hydrogen chloride) | -128.2 | -125.7 | 22.0 |
| CC(C)c1cnc(N(C)C)cn1 + C (methane) → CC (ethane) + CCc1cnc(N(C)C)cn1 | 18.0 | 12.9 | -2.3 |